**Electron affinities of radicals (calculated, isolated molecules, 298.15 K, ±0.019 eV)**

{"radical": "O=C1[CH]CCC1Cl", "anion": "O=C1[CH-]CCC1Cl", "electron_affinity_ev": 2.072}
{"radical": "O=C1CCC[C]1Cl", "anion": "O=C1CCC[C-]1Cl", "electron_affinity_ev": 1.909}